Calculated dissociation curves of C=CCCCF and CC#N, C···C (isolated molecules, molecules kept rigid in the shapes that they have in contact, zero with the same shapes far apart, ±0.4 kJ/mol):

distance (Å),interaction energy (kJ/mol)
3.11,-7.7
3.31,-16.4
3.51,-18.3
3.71,-17.3
3.91,-15.2
4.21,-12.0
4.51,-9.2
5.01,-6.1
5.51,-4.1
6.51,-2.1
7.51,-1.2
9.51,-0.5